**Dissociation curves (calculated, isolated molecules, molecules kept rigid in the shapes that they have in contact, zero with the same shapes far apart, ±0.1 kcal/mol)**

pyridinium (c1cc[nH+]cc1) and dimethyl sulfide (CSC), H···S

distance (Å): energy (kcal/mol)
1.76: -10.2
1.96: -15.6
2.16: -16.8
2.36: -16.1
2.56: -14.6
2.86: -12.0
3.16: -9.6
3.66: -6.7
4.16: -4.8
5.16: -2.7
6.16: -1.6
8.16: -0.9

CCCC=O and bromomethane (CBr), C···Br

3.14: -2.3
3.34: -4.1
3.54: -4.5
3.74: -4.3
3.94: -3.8
4.24: -3.0
4.54: -2.3
5.04: -1.4
5.54: -0.9
6.54: -0.4
7.54: -0.2
9.54: -0.1

CCC(C)C and acetamide (CC(N)=O), C···C

3.13: -1.3
3.33: -2.9
3.53: -3.2
3.73: -3.0
3.93: -2.6
4.23: -1.9
4.53: -1.4
5.03: -0.8
5.53: -0.5
6.53: -0.2
7.53: -0.1
9.53: 0.0